# Bonds broken and formed, computed (isolated molecules, 298.15 K, bond dissociation enthalpies in kJ/mol, ±2 kJ/mol)

C=CC1CCC1CC + C -> C=CC1CCC1C + CC: ΔH 11.9 kJ/mol
  broken: C-C in C=CC1CCC1CC 379.8, C-H in C 438.0
  formed: C-C in C=CC1CCC1C 383.1, C-H in CC 422.8

C=CC1CCC1NC(C)=O + Cl -> C=CC1CCC1NC(=O)CCl + [H][H]: ΔH 71.9 kJ/mol
  broken: C-H in C=CC1CCC1NC(C)=O 411.9, Cl-H in Cl 431.1
  formed: C-Cl in C=CC1CCC1NC(=O)CCl 335.7, H-H in [H][H] 435.4